# Computed bond lengths and angles of C#CN1CC[C@@H]2O[C@H](NC(C)=O)[C@@](N)(CN)[C@@]2(C(F)(F)F)[C@@H]1Cl (isolated molecules, atoms numbered as in the SMILES, hydrogens last)

bond: length (Å)
C1#C2: 1.206
C2-N3: 1.356
N3-C4: 1.481
C4-C5: 1.526
C5-C6: 1.503
C6-O7: 1.406
O7-C8: 1.421
C8-N9: 1.424
N9-C10: 1.360
C10-C11: 1.506
C10=O12: 1.221
C8-C13: 1.600
C13-N14: 1.439
C13-C15: 1.540
C15-N16: 1.457
C13-C17: 1.572
C17-C18: 1.548
C18-F19: 1.355
C18-F20: 1.324
C18-F21: 1.334
C17-C22: 1.534
C22-Cl23: 1.770
C22-N3: 1.470
C17-C6: 1.540

angle: value (degrees)
C1-C2-N3: 176.3
C2-N3-C4: 111.0
C2-N3-C22: 115.3
C4-N3-C22: 114.1
N3-C4-C5: 113.1
C4-C5-C6: 106.2
C5-C6-O7: 115.7
C5-C6-C17: 115.6
O7-C6-C17: 105.4
C6-O7-C8: 104.8
O7-C8-N9: 107.8
O7-C8-C13: 107.9
N9-C8-C13: 116.1
C8-N9-C10: 121.5